Deprotonation enthalpies (computed, isolated molecules, 298.15 K, ±0.5 kcal/mol)

**C=CCNCC(C)(C)C**

ion formed	atom	deprotonation enthalpy (kcal/mol)
C=CC[N-]CC(C)(C)C	N	383.3

**C=CCNCC(C)=O**

ion formed	atom	deprotonation enthalpy (kcal/mol)
C=CCNCC([CH2-])=O	C	362.4
C=CCN[CH-]C(C)=O	C	362.9
C=CC[N-]CC(C)=O	N	378.9